## Heats of reaction, computed (isolated molecules, 298.15 K, machine-learned potential, ±0.9 kcal/mol)

| reaction | type | ΔH (kcal/mol) | Gibbs energy of reaction (kcal/mol) |
| --- | --- | --- | --- |
| NC(=O)c1cc(Cc2ccc(Cl)cc2)on1 + Cl = NC(=O)c1cc(Cc2ccccc2)on1 + ClCl | reverse of the chlorination of the aromatic ring | 28.5 | 27.6 |